Proton affinities of NNc1[nH]nnc1N (calculated, isolated molecules, 298.15 K, ±0.5 kcal/mol)

ion formed: atom; proton affinity (kcal/mol)
NNc1[nH]n[nH+]c1N: N; 225.9
NNc1[nH][nH+]nc1N: N; 221.7
NNc1[nH]nnc1[NH3+]: N; 214.7
Nc1nn[nH]c1N[NH3+]: N; 208.2
N[NH2+]c1[nH]nnc1N: N; 198.7